Proton affinities (calculated, gas phase, 298.15 K, from a machine-learned potential, ±0.5 kcal/mol)

**CCNCS(C)(=O)=O**

| ion formed | atom | proton affinity (kcal/mol) |
| --- | --- | --- |
| CC[NH2+]CS(C)(=O)=O | N | 216.2 |

**CCOCC(=O)O**

| ion formed | atom | proton affinity (kcal/mol) |
| --- | --- | --- |
| CCOCC(O)=[OH+] | O | 197.7 |
| CC[OH+]CC(=O)O | O | 196.7 |
| CCOCC(=O)[OH2+] | O | 177.7 |

**COC(=O)CC1CO1**

| ion formed | atom | proton affinity (kcal/mol) |
| --- | --- | --- |
| COC(=[OH+])CC1CO1 | O | 207.6 |

**COCSCO**

| ion formed | atom | proton affinity (kcal/mol) |
| --- | --- | --- |
| C[OH+]CSCO | O | 201.1 |
| COC[SH+]CO | S | 195.0 |

**Oc1nn[nH]n1**

| ion formed | atom | proton affinity (kcal/mol) |
| --- | --- | --- |
| Oc1n[nH]n[nH+]1 | N | 201.1 |
| Oc1nn[nH][nH+]1 | N | 187.7 |
| Oc1n[nH][nH+]n1 | N | 184.5 |
| [OH2+]c1nn[nH]n1 | O | 155.1 |

**C=COCC1CC1**

| ion formed | atom | proton affinity (kcal/mol) |
| --- | --- | --- |
| C=C[OH+]CC1CC1 | O | 190.3 |

**COCNC(=O)CN**

| ion formed | atom | proton affinity (kcal/mol) |
| --- | --- | --- |
| COCNC(=O)C[NH3+] | N | 220.3 |
| COCNC(=[OH+])CN | O | 219.6 |

**Nc1nccc(S)n1**

| ion formed | atom | proton affinity (kcal/mol) |
| --- | --- | --- |
| Nc1nc(S)cc[nH+]1 | N | 222.3 |
| Nc1nccc(S)[nH+]1 | N | 216.6 |
| [NH3+]c1nccc(S)n1 | N | 203.7 |
| Nc1nccc([SH2+])n1 | S | 183.9 |

**NCCC=NCC=O**

| ion formed | atom | proton affinity (kcal/mol) |
| --- | --- | --- |
| [NH3+]CCC=NCC=O | N | 234.1 |
| NCCC=[NH+]CC=O | N | 231.3 |

**COCC(C)CC#N**

| ion formed | atom | proton affinity (kcal/mol) |
| --- | --- | --- |
| COCC(C)CC#[NH+] | N | 197.6 |
| C[OH+]CC(C)CC#N | O | 197.1 |

**O=CCNCO**

| ion formed | atom | proton affinity (kcal/mol) |
| --- | --- | --- |
| O=CC[NH2+]CO | N | 214.5 |